# Reaction enthalpies from bond strengths (computed, isolated molecules, 298.15 K, bond dissociation enthalpies in kJ/mol, machine-learned potential, ±2 kJ/mol)

c1cc(C2CO2)ccn1 + OO -> OC1CO1 + Oc1ccncc1
Broken: C-C in c1cc(C2CO2)ccn1 456.5, O-O in OO 209.5
Formed: C-O in OC1CO1 441.5, C-O in Oc1ccncc1 470.1
ΔH = 666.0 - 911.6 = -245.6 kJ/mol